# Calculated bonds broken and formed (isolated molecules, 298.15 K, bond dissociation enthalpies in kJ/mol, ±2 kJ/mol)

C1CCN(C2CC2)C1 + [H][H] (hydrogen) → C1CC1 (cyclopropane) + C1CCNC1 (pyrrolidine); broken C-N in C1CCN(C2CC2)C1 369.4, H-H in [H][H] (hydrogen) 435.4; formed C-H in C1CC1 (cyclopropane) 454.7, N-H in C1CCNC1 (pyrrolidine) 382.3; ΔH 804.8 - 837.0 = -32.2 kJ/mol

C=CC1CCN(CN)C1 + ClCl (chlorine) → Cl (hydrogen chloride) + C=CC1CCN(CN)C1Cl; broken H-C in C=CC1CCN(CN)C1 380.1, Cl-Cl in ClCl (chlorine) 242.0; formed H-Cl in Cl (hydrogen chloride) 431.1, C-Cl in C=CC1CCN(CN)C1Cl 345.3; ΔH 622.1 - 776.4 = -154.3 kJ/mol

C=CC1CCN(Cl)C1 + ClCl (chlorine) → ClC1CCN(Cl)C1 + C=CCl (vinyl chloride); broken C-C in C=CC1CCN(Cl)C1 411.9, Cl-Cl in ClCl (chlorine) 242.0; formed C-Cl in ClC1CCN(Cl)C1 343.7, C-Cl in C=CCl (vinyl chloride) 396.0; ΔH 653.9 - 739.7 = -85.8 kJ/mol